Computed electron affinities of radicals (gas phase, 298.15 K, ±0.5 kcal/mol):

radical: anion; electron affinity (kcal/mol)
- N#C[CH]C=COP(=O)(O)O: N#C[CH-]C=COP(=O)(O)O; 58.2
- NCC=COP([O])(=O)O: NCC=COP(=O)([O-])O; 99.5
- CCC=COP([O])(=O)O: CCC=COP(=O)([O-])O; 105.1
- COCC=COP([O])(=O)O: COCC=COP(=O)([O-])O; 105.3
- C[Si](C)(C)C=COP([O])(=O)O: C[Si](C)(C)C=COP(=O)([O-])O; 109.2
- CS(=O)C=COP([O])(=O)O: CS(=O)C=COP(=O)([O-])O; 111.3
- N#CCC=COP([O])(=O)O: N#CCC=COP(=O)([O-])O; 112.2
- N#CC=COP([O])(=O)O: N#CC=COP(=O)([O-])O; 120.1